Electron affinities of radicals (calculated, isolated molecules, 298.15 K, machine-learned potential, ±0.5 kcal/mol):

| radical | anion | electron affinity (kcal/mol) |
| --- | --- | --- |
| N[C]1COC1=O | N[C-]1COC1=O | 30.9 |
| [NH]C1COC1=O | [NH-]C1COC1=O | 37.1 |
| N[CH]C(=O)CCC(N)=O | N[CH-]C(=O)CCC(N)=O | 42.3 |
| [S]C1CC1 | [S-]C1CC1 | 43.8 |
| NC(=O)[CH]C(N)CO | NC(=O)[CH-]C(N)CO | 46.6 |
| NCC(=O)C[CH]C(N)=O | NCC(=O)C[CH-]C(N)=O | 47.4 |
| COC[C]1COC1=O | COC[C-]1COC1=O | 50.5 |
| NC(=O)CC(N)C[O] | NC(=O)CC(N)C[O-] | 56.4 |
| COCOC(=O)OC[S] | COCOC(=O)OC[S-] | 57.9 |
| CS(=O)(=O)[CH]SCF | CS(=O)(=O)[CH-]SCF | 60.0 |
| [CH2]S(=O)(=O)CSCF | [CH2-]S(=O)(=O)CSCF | 60.0 |
| NCC(=O)[CH]CC(N)=O | NCC(=O)[CH-]CC(N)=O | 60.1 |
| [NH]C(=O)CCC(=O)CN | [NH-]C(=O)CCC(=O)CN | 74.4 |
| [NH]C(=O)CC(N)CO | [NH-]C(=O)CC(N)CO | 76.8 |